Computed electron affinities of radicals (isolated molecules, 298.15 K, ±0.5 kcal/mol):

radical: anion; electron affinity (kcal/mol)
- [NH]Cc1ccc2cccc(-c3ccccc3)c2c1: [NH-]Cc1ccc2cccc(-c3ccccc3)c2c1; 28.7
- CC(C)C[N]C(=O)C(C=O)CCl: CC(C)C[N-]C(=O)C(C=O)CCl; 77.6
- CC(C)CNC(=O)[C](C=O)CCl: CC(C)CNC(=O)[C-](C=O)CCl; 74.6
- [CH2]C(=O)N1CC(C#N)CC1=O: [CH2-]C(=O)N1CC(C#N)CC1=O; 52.9
- CC(=O)N1C[C](C#N)CC1=O: CC(=O)N1C[C-](C#N)CC1=O; 45.5
- CC(=O)N1CC(C#N)[CH]C1=O: CC(=O)N1CC(C#N)[CH-]C1=O; 63.8